Au14 clusters (from a machine-learned potential, ±0.05 eV), calculated:

| isomer | shape | relative energy (eV) |
| --- | --- | --- |
| A | compact | 0.0 |
| B | compact | 0.3 |
| C | compact | 0.5 |
| D | compact | 0.5 |
| E | compact | 0.6 |
| F | compact | 0.6 |

Isomer A (Å):
Au (-0.83, 1.58, -1.08); Au (-3.03, -2.38, 0.16); Au (-2.73, 0.23, 0.53); Au (-0.28, 1.13, 1.64); Au (3.57, -0.43, -0.85); Au (-0.65, -1.53, 1.28); Au (1.76, -0.47, 1.15); Au (1.59, -2.36, -0.79); Au (-1.18, -1.08, -1.44); Au (2.18, 1.86, -0.18); Au (-0.70, -3.61, -0.50); Au (0.27, 3.54, 0.48); Au (1.15, 0.06, -1.94); Au (-2.32, 2.84, 0.89)

Isomer B (Å):
Au (1.86, -0.45, -2.02); Au (-0.90, 0.07, -2.32); Au (0.66, -0.68, -4.42); Au (2.77, -0.12, 0.46); Au (-0.47, -4.23, -0.59); Au (1.29, -2.26, -0.07); Au (-1.56, 0.91, 0.12); Au (0.31, -0.34, 1.71); Au (-0.48, -2.89, 1.87); Au (-0.05, 2.30, 1.86); Au (-1.47, -1.70, -0.40); Au (0.14, -2.60, -2.62); Au (1.02, 1.81, -3.21); Au (0.98, 1.74, -0.54)

Isomer C (Å):
Au (1.09, -1.01, -1.79); Au (-1.64, -0.77, -1.65); Au (-0.60, -4.96, 0.35); Au (3.20, -1.52, -0.27); Au (-0.49, -3.44, -1.86); Au (1.00, -2.84, 0.47); Au (-1.49, 0.06, 0.94); Au (1.26, -0.19, 0.99); Au (-0.25, -1.76, 2.66); Au (0.11, 2.08, 1.73); Au (-1.75, -2.52, 0.44); Au (-0.41, -1.84, -3.93); Au (-0.16, 0.82, -3.41); Au (0.00, 1.51, -0.88)

* * *

Ge10 clusters (from a machine-learned potential, ±0.5 kcal/mol):

isomer,shape,relative energy (kcal/mol)
A,round,0
B,round,2
C,compact,19
D,compact,21
E,round,22
F,compact,24

Isomer A (Å):
Ge (-2.24, 0.36, 0.44); Ge (0.70, 0.81, -1.98); Ge (-0.46, 2.52, -0.33); Ge (-3.46, -0.45, -1.70); Ge (-2.75, 2.78, 0.57); Ge (-2.92, 2.08, -1.80); Ge (-1.57, 0.41, -3.34); Ge (-0.94, -1.17, -1.27); Ge (0.33, 0.23, 0.57); Ge (-0.71, 2.87, -2.88)

Isomer B (Å):
Ge (-0.63, -1.65, -0.94); Ge (-0.54, 0.94, -1.53); Ge (-2.51, 0.66, 2.14); Ge (-2.71, 2.27, 0.05); Ge (-3.04, -1.75, 1.27); Ge (-0.64, -1.39, 1.65); Ge (0.01, 0.62, 2.95); Ge (-0.39, 1.97, 0.90); Ge (-2.71, -0.13, -0.56); Ge (1.15, -0.08, 0.27)

Isomer C (Å):
Ge (0.06, -0.73, -0.88); Ge (2.11, -2.44, -0.66); Ge (2.14, 0.30, -1.70); Ge (-0.12, -2.00, 3.10); Ge (1.20, 0.23, 2.75); Ge (0.63, 1.49, 0.53); Ge (2.19, -2.40, 1.96); Ge (-1.11, -0.24, 1.43); Ge (2.75, -0.17, 0.65); Ge (-0.12, -2.88, 0.64)

* * *

K10 clusters (from a machine-learned potential, ±0.05 eV):

isomer: A, B, C
shape: compact, long, compact
neighbours per atom: 4.8, 5.2, 5.4
mean bond (Å): 4.47, 4.51, 4.53
relative energy (eV): 0.0, 0.1, 0.1

Isomer A (Å):
atom,x,y,z
K,0.083,3.434,1.347
K,-0.574,-2.322,-2.463
K,-2.510,1.480,-1.707
K,-4.942,-2.298,-0.809
K,-3.152,0.553,2.465
K,-1.233,-3.255,1.710
K,1.086,-0.051,3.692
K,2.871,-2.152,0.363
K,1.893,1.344,-1.989
K,4.577,2.061,1.638

Isomer B (Å):
10
K10
K       3.347     -1.409     -2.875
K      -1.758      1.123      1.693
K       2.747      1.482      0.521
K       1.029      4.079      3.960
K      -3.496     -1.961     -1.096
K      -0.426     -3.578     -3.912
K       0.629     -2.468      0.470
K      -0.150      4.748     -0.296
K       1.468     -0.357      4.349
K      -0.435      0.888     -2.577

Isomer C (Å):
K (-3.27, -2.60, 3.24); K (0.59, -3.01, 5.69); K (4.24, 1.55, 1.17); K (-3.18, 1.44, 1.14); K (0.52, 2.10, -1.48); K (4.49, -2.46, 3.35); K (0.59, -0.89, 1.81); K (2.72, 1.06, 5.46); K (-1.68, 0.98, 5.43); K (0.48, 3.67, 2.73)

* * *

Mg5 clusters (±0.05 eV):

isomer  shape  neighbours per atom  mean bond (Å)  relative energy (eV)
A       long   3.6                  3.18           0.0
B       long   2.8                  3.10           0.2

Isomer A (Å):
atom,x,y,z
Mg,-3.238,5.238,3.198
Mg,-2.257,5.079,0.073
Mg,-2.403,2.508,1.586
Mg,-4.911,3.876,0.732
Mg,-3.154,2.398,-1.598

Isomer B (Å):
5
Mg5
Mg      3.809      1.688      3.369
Mg     -0.126      1.503     -1.283
Mg      2.358      0.104     -2.379
Mg      0.347     -1.455     -0.691
Mg      2.119      0.670      0.619